Molecules relaxed and distorted: calculated positions (Å); atoms in the order of the SMILES, hydrogens last

**CC(=O)CCOC(=S)CCC(=O)O**

124.5 kJ/mol higher:
atom x y z
C1 -0.079 -2.381 -2.057
C2 -0.546 -0.882 -2.050
O3 -1.692 -0.524 -1.944
C4 0.689 0.113 -2.025
C5 0.187 1.429 -1.414
O6 0.040 1.091 -0.012
C7 -0.489 2.043 0.828
S8 -0.846 3.620 0.384
C9 -0.670 1.459 2.236
C10 -0.637 -0.081 2.293
C11 0.787 -0.628 2.144
O12 1.689 0.070 2.397
O13 0.729 -1.803 1.532
H14 0.328 -2.555 -1.126
H15 0.699 -2.453 -2.846
H16 -0.978 -2.983 -2.231
H17 1.519 -0.283 -1.527
H18 0.919 0.218 -3.000
H19 1.026 2.183 -1.420
H20 -0.717 1.786 -1.784
H21 -1.625 1.823 2.600
H22 0.038 1.942 2.861
H23 -1.294 -0.548 1.587
H24 -1.066 -0.336 3.356
H25 1.734 -2.048 1.538

Relaxed:
atom x y z
C1 -0.067 -2.356 -2.073
C2 -0.480 -0.912 -2.024
O3 -1.640 -0.571 -1.987
C4 0.642 0.114 -2.019
C5 0.218 1.410 -1.377
O6 -0.013 1.089 0.003
C7 -0.498 2.024 0.812
S8 -0.826 3.563 0.390
C9 -0.694 1.470 2.202
C10 -0.643 -0.049 2.278
C11 0.752 -0.576 2.088
O12 1.762 -0.005 2.405
O13 0.765 -1.814 1.548
H14 0.341 -2.624 -1.097
H15 0.718 -2.511 -2.814
H16 -0.926 -2.984 -2.291
H17 1.520 -0.296 -1.518
H18 0.923 0.295 -3.059
H19 0.986 2.178 -1.435
H20 -0.705 1.793 -1.807
H21 -1.645 1.844 2.575
H22 0.087 1.894 2.834
H23 -1.308 -0.517 1.556
H24 -0.961 -0.371 3.272
H25 1.692 -2.085 1.536

**C=CCC[C@](N)(O)CCO**

Relaxed:
atom x y z
C1 0.694 3.098 -1.857
C2 -0.334 2.290 -1.606
C3 -0.464 1.442 -0.378
C4 -0.508 -0.043 -0.730
C5 -0.774 -0.973 0.453
N6 -0.759 -2.330 -0.041
O7 -2.085 -0.729 0.981
C8 0.251 -0.843 1.579
C9 1.700 -1.037 1.151
O10 1.967 -2.341 0.681
H11 0.744 3.680 -2.766
H12 1.512 3.199 -1.156
H13 -1.136 2.210 -2.333
H14 0.371 1.654 0.290
H15 -1.384 1.718 0.146
H16 -1.309 -0.214 -1.455
H17 0.427 -0.332 -1.210
H18 -1.408 -2.415 -0.815
H19 -1.093 -2.949 0.690
H20 -2.079 0.108 1.452
H21 -0.001 -1.580 2.345
H22 0.150 0.144 2.036
H23 1.968 -0.290 0.393
H24 2.351 -0.871 2.008
H25 1.205 -2.598 0.143

55.2 kJ/mol higher:
atom x y z
C1 0.715 3.111 -1.878
C2 -0.322 2.307 -1.600
C3 -0.479 1.484 -0.367
C4 -0.564 -0.062 -0.745
C5 -0.753 -0.987 0.487
N6 -0.723 -2.302 -0.046
O7 -2.090 -0.719 0.981
C8 0.256 -0.834 1.578
C9 1.670 -1.085 1.147
O10 2.005 -2.339 0.713
H11 0.807 3.682 -2.766
H12 1.509 3.212 -1.158
H13 -1.175 2.236 -2.351
H14 0.370 1.655 0.323
H15 -1.417 1.748 0.139
H16 -1.320 -0.222 -1.474
H17 0.448 -0.327 -1.227
H18 -1.405 -2.459 -0.847
H19 -1.080 -2.952 0.713
H20 -2.094 0.106 1.449
H21 0.002 -1.563 2.365
H22 0.132 0.132 2.034
H23 1.955 -0.280 0.420
H24 2.344 -0.888 1.994
H25 1.216 -2.612 0.138